Bond strengths (calculated, isolated molecules, 298.15 K, from a machine-learned potential, ±0.5 kcal/mol)

CCc1ccncc1C:

| bond | radicals formed | bond dissociation enthalpy (kcal/mol) |
| --- | --- | --- |
| C-C | methyl radical ([CH3]) + [CH2]c1ccncc1C | 78.0 |
| C-H | C[CH]c1ccncc1C + hydrogen atom ([H]) | 87.6 |
| C-H | [CH2]c1cnccc1CC + hydrogen atom ([H]) | 89.8 |
| C-H | [CH2]Cc1ccncc1C + hydrogen atom ([H]) | 101.4 |
| C-C | ethyl radical ([CH2]C) + Cc1[c]ccnc1 | 101.7 |
| C-C | CCc1[c]cncc1 + methyl radical ([CH3]) | 103.5 |
| C-H | CCc1ccn[c]c1C + hydrogen atom ([H]) | 106.9 |
| C-H | CCc1c[c]ncc1C + hydrogen atom ([H]) | 107.4 |
| C-H | CCc1[c]cncc1C + hydrogen atom ([H]) | 112.4 |

CC(CS)c1ccccc1:

| bond | radicals formed | bond dissociation enthalpy (kcal/mol) |
| --- | --- | --- |
| C-C | C[CH]c1ccccc1 + [CH2]S | 71.3 |
| C-S | [CH2]C(C)c1ccccc1 + sulfanyl radical ([SH]) | 75.8 |
| C-C | methyl radical ([CH3]) + SC[CH]c1ccccc1 | 77.2 |
| C-H | C[C](CS)c1ccccc1 + hydrogen atom ([H]) | 86.7 |
| S-H | CC(C[S])c1ccccc1 + hydrogen atom ([H]) | 87.6 |
| C-H | CC([CH]S)c1ccccc1 + hydrogen atom ([H]) | 93.7 |
| C-C | C[CH]CS + phenyl radical ([c]1ccccc1) | 100.6 |
| C-H | [CH2]C(CS)c1ccccc1 + hydrogen atom ([H]) | 101.6 |
| C-H | CC(CS)c1c[c]ccc1 + hydrogen atom ([H]) | 112.5 |
| C-H | CC(CS)c1[c]cccc1 + hydrogen atom ([H]) | 112.8 |
| C-H | CC(CS)c1cc[c]cc1 + hydrogen atom ([H]) | 113.0 |